Calculated conformers (isolated molecules, atoms numbered as in the SMILES, hydrogens last, from a machine-learned potential, ±0.004 eV)

**CCO[C@H]1C[C@H](C(=O)N[C@@H]2CCCCOC2)CO1**

conformer: shape, ΔE (eV)
1: C1-C2-O3-C4 -84°; C2-O3-C4-C5 179°; C5-C6-C7-O8 -62°; C6-C7-N9-C10 178°; C7-N9-C10-C11 -80°, 0.000
2: C1-C2-O3-C4 180°; C2-O3-C4-C5 180°; C5-C6-C7-O8 -66°; C6-C7-N9-C10 180°; C7-N9-C10-C11 -89°, 0.061
3: C1-C2-O3-C4 177°; C2-O3-C4-C5 86°; C5-C6-C7-O8 -51°; C6-C7-N9-C10 175°; C7-N9-C10-C11 -79°, 0.090
4: C1-C2-O3-C4 -178°; C2-O3-C4-C5 179°; C5-C6-C7-O8 -62°; C6-C7-N9-C10 -179°; C7-N9-C10-C11 -107°, 0.094
5: C1-C2-O3-C4 -80°; C2-O3-C4-C5 -180°; C5-C6-C7-O8 -54°; C6-C7-N9-C10 176°; C7-N9-C10-C11 -82°, 0.107

**CCO[C@H]1C[C@@H](C(=O)N[C@H]2CCCCOC2)CO1**

1: C1-C2-O3-C4 -175°; C2-O3-C4-C5 -179°; C5-C6-C7-O8 -120°; C6-C7-N9-C10 -174°; C7-N9-C10-C11 82°; hydrogen bond N9-H···O3 2.13 Å, 0.000
2: C1-C2-O3-C4 -95°; C2-O3-C4-C5 -62°; C5-C6-C7-O8 47°; C6-C7-N9-C10 -176°; C7-N9-C10-C11 78°, 0.296
3: C1-C2-O3-C4 -179°; C2-O3-C4-C5 178°; C5-C6-C7-O8 135°; C6-C7-N9-C10 -180°; C7-N9-C10-C11 151°, 0.310
4: C1-C2-O3-C4 97°; C2-O3-C4-C5 177°; C5-C6-C7-O8 63°; C6-C7-N9-C10 -179°; C7-N9-C10-C11 88°, 0.339
5: C1-C2-O3-C4 -75°; C2-O3-C4-C5 105°; C5-C6-C7-O8 -97°; C6-C7-N9-C10 -169°; C7-N9-C10-C11 75°; hydrogen bond N9-H···O18 2.25 Å, 0.374